# Conformers, calculated (isolated molecules, atoms numbered as in the SMILES, hydrogens last, ±0.4 kJ/mol)

## Cl[C@@H](CCCc1ccccc1)c1ccccc1

conformer	shape	relative energy (kJ/mol)
1	Cl1-C2-C3-C4 -58°; C2-C3-C4-C5 -55°; C3-C4-C5-C6 -52°; C4-C5-C6-C7 119°; Cl1-C2-C12-C13 132°	0.00
2	Cl1-C2-C3-C4 -176°; C2-C3-C4-C5 -178°; C3-C4-C5-C6 62°; C4-C5-C6-C7 71°; Cl1-C2-C12-C13 114°	0.01
3	Cl1-C2-C3-C4 -177°; C2-C3-C4-C5 179°; C3-C4-C5-C6 -63°; C4-C5-C6-C7 102°; Cl1-C2-C12-C13 119°	1.69
4	Cl1-C2-C3-C4 -179°; C2-C3-C4-C5 60°; C3-C4-C5-C6 55°; C4-C5-C6-C7 66°; Cl1-C2-C12-C13 119°	1.76
5	Cl1-C2-C3-C4 -175°; C2-C3-C4-C5 -179°; C3-C4-C5-C6 -180°; C4-C5-C6-C7 92°; Cl1-C2-C12-C13 -61°	1.91

## Cl[C@@H](CCc1ccccc1)Oc1ccccc1

conformer	shape	relative energy (kJ/mol)
1	Cl1-C2-C3-C4 -179°; C2-C3-C4-C5 57°; C3-C4-C5-C6 80°; Cl1-C2-O11-C12 82°; C2-O11-C12-C13 168°	0.00
2	Cl1-C2-C3-C4 -63°; C2-C3-C4-C5 -57°; C3-C4-C5-C6 108°; Cl1-C2-O11-C12 78°; C2-O11-C12-C13 -6°	2.82
3	Cl1-C2-C3-C4 -179°; C2-C3-C4-C5 57°; C3-C4-C5-C6 -111°; Cl1-C2-O11-C12 72°; C2-O11-C12-C13 -125°	4.60
4	Cl1-C2-C3-C4 64°; C2-C3-C4-C5 176°; C3-C4-C5-C6 -89°; Cl1-C2-O11-C12 78°; C2-O11-C12-C13 -9°	6.97
5	Cl1-C2-C3-C4 -167°; C2-C3-C4-C5 -66°; C3-C4-C5-C6 113°; Cl1-C2-O11-C12 85°; C2-O11-C12-C13 162°	7.30

## Cl[C@@H](CCc1ccco1)c1ccccc1

conformer	shape	relative energy (kJ/mol)
1	Cl1-C2-C3-C4 -178°; C2-C3-C4-C5 58°; C3-C4-C5-C6 -121°; Cl1-C2-C10-C11 119°	0.00
2	Cl1-C2-C3-C4 -63°; C2-C3-C4-C5 -58°; C3-C4-C5-C6 112°; Cl1-C2-C10-C11 124°	0.41
3	Cl1-C2-C3-C4 -174°; C2-C3-C4-C5 70°; C3-C4-C5-C6 102°; Cl1-C2-C10-C11 128°	3.83
4	Cl1-C2-C3-C4 -176°; C2-C3-C4-C5 176°; C3-C4-C5-C6 115°; Cl1-C2-C10-C11 -61°	5.01

## Cl[C@@H](CCc1ccco1)c1cccs1

conformer	shape	relative energy (kJ/mol)
1	Cl1-C2-C3-C4 -62°; C2-C3-C4-C5 -56°; C3-C4-C5-C6 115°; Cl1-C2-C10-C11 113°	0.00
2	Cl1-C2-C3-C4 -175°; C2-C3-C4-C5 60°; C3-C4-C5-C6 -121°; Cl1-C2-C10-C11 -66°	2.36
3	Cl1-C2-C3-C4 -62°; C2-C3-C4-C5 -57°; C3-C4-C5-C6 114°; Cl1-C2-C10-C11 -59°	3.21
4	Cl1-C2-C3-C4 -176°; C2-C3-C4-C5 176°; C3-C4-C5-C6 114°; Cl1-C2-C10-C11 111°	4.03
5	Cl1-C2-C3-C4 -62°; C2-C3-C4-C5 -174°; C3-C4-C5-C6 -115°; Cl1-C2-C10-C11 110°	4.72

## Cl[C@@H](CCc1cccs1)[C@H]1CO1

conformer	shape	relative energy (kJ/mol)
1	Cl1-C2-C3-C4 -63°; C2-C3-C4-C5 -58°; C3-C4-C5-C6 101°; Cl1-C2-C10-C11 93°	0.00
2	Cl1-C2-C3-C4 -175°; C2-C3-C4-C5 64°; C3-C4-C5-C6 -104°; Cl1-C2-C10-C11 88°	1.36
3	Cl1-C2-C3-C4 -62°; C2-C3-C4-C5 -59°; C3-C4-C5-C6 -78°; Cl1-C2-C10-C11 94°	2.21
4	Cl1-C2-C3-C4 -173°; C2-C3-C4-C5 66°; C3-C4-C5-C6 81°; Cl1-C2-C10-C11 93°	4.22
5	Cl1-C2-C3-C4 -64°; C2-C3-C4-C5 180°; C3-C4-C5-C6 -89°; Cl1-C2-C10-C11 93°	5.50

## ClCCC[C@@H](Cl)Br

conformer	shape	relative energy (kJ/mol)
1	Cl1-C2-C3-C4 56°; C2-C3-C4-C5 51°; C3-C4-C5-Cl6 57°	0.00
2	Cl1-C2-C3-C4 -65°; C2-C3-C4-C5 178°; C3-C4-C5-Cl6 63°	1.21
3	Cl1-C2-C3-C4 -62°; C2-C3-C4-C5 -171°; C3-C4-C5-Cl6 -59°	1.50
4	Cl1-C2-C3-C4 64°; C2-C3-C4-C5 174°; C3-C4-C5-Cl6 63°	3.03
5	Cl1-C2-C3-C4 -179°; C2-C3-C4-C5 177°; C3-C4-C5-Cl6 65°	4.14